## Electron affinities of radicals, computed (gas phase, 298.15 K, machine-learned potential, ±2 kJ/mol)

radical: anion | electron affinity (kJ/mol)
COc1cncc(C[NH])c1: COc1cncc(C[NH-])c1 | 120
[CH2]C(=O)c1cncc(OC)c1: [CH2-]C(=O)c1cncc(OC)c1 | 221